# Torsional energies, computed (isolated molecules, the rest relaxed at each angle, atoms numbered as in the SMILES, hydrogens last, ±0.004 eV)

## CC#CCS

C3-C4-S5-H11 angle (degrees),relative energy (eV)
-165,0.032
-150,0.051
-135,0.069
-120,0.074
-105,0.061
-90,0.035
-75,0.011
-60,0.000
-45,0.005
-30,0.022
-15,0.041
0,0.049
15,0.041
30,0.022
45,0.005
60,0.000
75,0.011
90,0.035
105,0.061
120,0.074
135,0.069
150,0.051
165,0.032
180,0.024

## C=C/C=C/C(F)F

C1-C2-C3-C4 angle (degrees),relative energy (eV)
-165,0.018
-150,0.069
-135,0.146
-120,0.226
-105,0.270
-90,0.257
-75,0.213
-60,0.164
-45,0.132
-30,0.125
-15,0.138
0,0.148
15,0.138
30,0.125
45,0.132
60,0.164
75,0.213
90,0.257
105,0.270
120,0.226
135,0.146
150,0.069
165,0.018
180,0.000